# Isomers, calculated (isolated molecules, 298.15 K, from a machine-learned potential, ±0.2 kcal/mol)

## C9H13NO3

isomer: ΔH relative to the lowest isomer listed (kcal/mol)
COC(=O)[C@H]1C[C@H]1/C=C\NC(C)=O: 1.3
COC(=O)[C@H]1C[C@H]1/C=C/NC(C)=O: 1.2
COC(=O)[C@H]1C[C@@H]1/C=C/NC(C)=O: 0.9
COC(=O)[C@H]1C[C@@H]1/C=C\NC(C)=O: 0.0

## C8H12F2O2

O=C(O)C[C@H]1CC[C@H](C(F)F)C1: 0.2
O=C(O)C[C@H]1CC[C@@H](C(F)F)C1: 0.0